# Tautomers (computed, gas phase, 298.15 K, machine-learned potential, ±0.3 kcal/mol)

| tautomer A | tautomer B | ΔH (A to B) (kcal/mol) | ΔG (A to B) (kcal/mol) |
| --- | --- | --- | --- |
| CC(N)C=O | CC(N)=CO | 4.0 | 4.4 |
| CC(N)C=O | C=C(N)CO | 6.6 | 7.2 |
| CC(N)C=O | CC(=N)CO | 0.6 | 0.8 |
| CC(S)C=O | C=C(S)CO | 11.5 | 11.8 |
| CC(S)C=O | CC(S)=CO | 4.3 | 4.6 |
| CC(S)C=O | CC(=S)CO | 10.6 | 10.2 |
| CCC(C=O)CC(=O)O | CCC(=CO)CC(=O)O | 5.7 | 6.5 |
| CCC(C=O)CC(=O)O | CCC(C=C(O)O)=CO | 26.9 | 27.4 |
| CCC(C=O)CC(=O)O | CCC(C=O)C=C(O)O | 21.4 | 22.2 |
| CCCC(C#N)C=O | CCCC(C#N)=CO | 0.7 | 1.1 |
| CCCC(C=O)C1CC1 | CCCC(=CO)C1CC1 | 5.5 | 6.0 |
| CN(C)C(C=O)CS | CN(C)C(=CO)CS | 3.7 | 4.0 |
| CN(C)CCC=O | CN(C)CC=CO | 2.9 | 3.9 |